Tautomeric equilibria, computed (gas phase, 298.15 K, ±0.02 eV)

tautomer A: tautomer B, ΔH (A to B) (eV), ΔG (A to B) (eV)
N=C(O)c1cccc(NC(=O)CCN)c1: NCCC(=O)Nc1cccc(C(N)=O)c1, -0.522, -0.534
NCC=C(O)Nc1cccc(C(N)=O)c1: NCCC(=O)Nc1cccc(C(N)=O)c1, -0.943, -0.947
N=C(O)c1cccc(N=C(O)CCN)c1: NCCC(=O)Nc1cccc(C(N)=O)c1, -1.022, -1.044
NCCC(O)=Nc1cccc(C(N)=O)c1: NCCC(=O)Nc1cccc(C(N)=O)c1, -0.525, -0.539
C=C(C)N1C(=O)CC(O)=NC1=O: C=C(C)N1C(=O)CC(=O)NC1=O, -0.590, -0.597
C=C(C)n1c(=O)cc(O)[nH]c1=O: C=C(C)N1C(=O)CC(=O)NC1=O, -0.416, -0.437
C=C(C)N1C(=O)CC(=O)N=C1O: C=C(C)N1C(=O)CC(=O)NC1=O, -0.781, -0.794
C=C(C)n1c(O)cc(=O)nc1O: C=C(C)N1C(=O)CC(=O)NC1=O, -1.235, -1.269
C=CCC#CCOC(=C)O: C=CCC#CCOC(C)=O, -1.135, -1.171
COc1ccc(C=CC(O)=CCl)cc1: COc1ccc(C=CC(=O)CCl)cc1, -0.227, -0.251
N=c1cc([N+](=O)[O-])[nH]c(Cl)n1: Nc1cc([N+](=O)[O-])nc(Cl)n1, -0.755, -0.761
N=c1cc([N+](=O)[O-])nc(Cl)[nH]1: Nc1cc([N+](=O)[O-])nc(Cl)n1, -0.613, -0.630
CC(C)(C)C1CCCC(=C(O)Oc2nn[nH]n2)CC1: CC(C)(C)C1CCCC(C(=O)Oc2nn[nH]n2)CC1, -0.805, -0.832
CC(C)(C)C1CCCC(C(=O)Oc2nnn[nH]2)CC1: CC(C)(C)C1CCCC(C(=O)Oc2nn[nH]n2)CC1, 0.016, -0.002
CC(C)(C)C1CCCC(=C(O)Oc2nnn[nH]2)CC1: CC(C)(C)C1CCCC(C(=O)Oc2nn[nH]n2)CC1, -0.799, -0.823
C=C(O)CP(=O)(OC)OC: COP(=O)(CC(C)=O)OC, -0.418, -0.447
COP(=O)(C=C(C)O)OC: COP(=O)(CC(C)=O)OC, -0.040, -0.071
COCN(C)C(O)=Cc1ccccc1: COCN(C)C(=O)Cc1ccccc1, -0.846, -0.881